Relaxed molecules: computed positions (Å); atoms in the order of the SMILES, hydrogens last

19
C8H10O
C 1.947 -0.395 0.716
C 1.209 0.238 -0.143
C 0.951 0.933 -1.386
C -0.080 2.041 -1.369
C -0.411 0.739 -2.019
C 0.497 -0.233 1.094
C -0.443 -1.383 0.994
C -1.421 -1.677 2.039
O -1.831 -1.046 0.822
H 2.898 -0.784 1.023
H 1.792 1.054 -2.052
H 0.117 2.895 -1.998
H -0.546 2.256 -0.421
H -1.098 0.087 -1.502
H -0.443 0.699 -3.097
H 0.213 0.499 1.849
H -0.112 -2.198 0.357
H -1.455 -1.036 2.913
H -1.783 -2.688 2.177

Bonds of each atom but hydrogen, with their lengths:
C1: C2 1.297, C6 1.507, H10 1.072
C2: C1 1.297, C3 1.447, C6 1.503
C3: C2 1.447, C4 1.514, C5 1.514, H11 1.080
C4: C3 1.514, C5 1.492, H12 1.079, H13 1.078
C5: C3 1.514, C4 1.492, H14 1.079, H15 1.079
C6: C1 1.507, C2 1.503, C7 1.489, H16 1.089
C7: C6 1.489, C8 1.461, O9 1.439, H17 1.086
C8: C7 1.461, O9 1.431, H18 1.084, H19 1.083
O9: C7 1.439, C8 1.431

Double bond: C1=C2

SMILES: C1=C(C2CC2)[C@H]1[C@H]1CO1

28
C8H16O4
C -2.299 1.238 -0.460
O -1.527 0.087 -0.756
C -0.421 -0.143 0.091
C 0.219 -1.416 -0.452
C 1.451 -1.888 0.302
O 1.190 -2.249 1.650
C 0.532 1.051 0.115
C 1.047 1.415 -1.246
C 2.326 2.100 -1.412
O 2.205 0.705 -1.701
O -0.840 -0.272 1.443
C -1.849 -1.249 1.679
H -2.487 1.329 0.610
H -1.817 2.151 -0.816
H -3.243 1.114 -0.984
H -0.539 -2.200 -0.463
H 0.498 -1.225 -1.490
H 2.238 -1.133 0.246
H 1.834 -2.784 -0.180
H 0.736 -1.503 2.054
H 1.370 0.829 0.774
H 0.001 1.898 0.550
H 0.298 1.549 -2.018
H 2.917 2.333 -0.535
H 2.486 2.731 -2.276
H -2.176 -1.097 2.703
H -2.692 -1.112 1.001
H -1.456 -2.259 1.573

Bonds of each atom but hydrogen, with their lengths:
C1: O2 1.417, H13 1.090, H14 1.092, H15 1.087
O2: C1 1.417, C3 1.412
C3: O2 1.412, C4 1.525, C7 1.528, O11 1.421
C4: C3 1.525, C5 1.520, H16 1.091, H17 1.092
C5: C4 1.520, O6 1.420, H18 1.092, H19 1.087
O6: C5 1.420, H20 0.962
C7: C3 1.528, C8 1.500, H21 1.089, H22 1.090
C8: C7 1.500, C9 1.460, O10 1.433, H23 1.084
C9: C8 1.460, O10 1.430, H24 1.083, H25 1.082
O10: C8 1.433, C9 1.430
O11: C3 1.421, C12 1.424
C12: O11 1.424, H26 1.086, H27 1.090, H28 1.089

SMILES: COC(CCO)(C[C@H]1CO1)OC

19
C6H9NO3
C -2.316 1.052 -1.943
C -1.165 1.229 -1.637
C 0.232 1.396 -1.240
C 0.878 0.076 -0.805
C 0.100 -0.626 0.301
C -0.010 0.178 1.581
O -0.690 -0.514 2.602
N 0.810 -1.930 0.563
O 0.703 -2.794 -0.288
O 1.466 -2.039 1.592
H -3.332 0.908 -2.221
H 0.292 2.134 -0.440
H 0.799 1.801 -2.078
H 1.894 0.277 -0.459
H 0.939 -0.596 -1.659
H -0.885 -0.921 -0.053
H 0.983 0.499 1.904
H -0.605 1.063 1.361
H -0.093 -1.195 2.923

Bonds of each atom but hydrogen, with their lengths:
C1: C2 1.204, H11 1.063
C2: C1 1.204, C3 1.462
C3: C2 1.462, C4 1.533, H12 1.090, H13 1.090
C4: C3 1.533, C5 1.524, H14 1.092, H15 1.088
C5: C4 1.524, C6 1.516, N8 1.508, H16 1.087
C6: C5 1.516, O7 1.408, H17 1.092, H18 1.089
O7: C6 1.408, H19 0.961
N8: C5 1.508, O9 1.217, O10 1.225
O9: N8 1.217
O10: N8 1.225

Double bond: N8=O9
Triple bond: C1#C2

SMILES: C#CCC[C@H](CO)[N+](=O)[O-]